Proton affinities, calculated (gas phase, 298.15 K, from a machine-learned potential, ±3 kJ/mol):

COC(=O)c1cc(NC(C)=O)cc(F)n1

| ion formed | atom | proton affinity (kJ/mol) |
| --- | --- | --- |
| COC(=O)c1cc(NC(C)=O)cc(F)[nH+]1 | N | 933.1 |
| COC(=[OH+])c1cc(NC(C)=O)cc(F)n1 | O | 884.7 |
| COC(=O)c1cc(NC(C)=[OH+])cc(F)n1 | O | 840.2 |
| C[OH+]C(=O)c1cc(NC(C)=O)cc(F)n1 | O | 813.2 |

COC(=O)c1cc(SC)cc(C(=O)O)n1

| ion formed | atom | proton affinity (kJ/mol) |
| --- | --- | --- |
| COC(=O)c1cc(SC)cc(C(=O)O)[nH+]1 | N | 946.1 |
| COC(=[OH+])c1cc(SC)cc(C(=O)O)n1 | O | 871.4 |
| COC(=O)c1cc(SC)cc(C(O)=[OH+])n1 | O | 854.1 |
| COC(=O)c1cc([SH+]C)cc(C(=O)O)n1 | S | 773.4 |

COc1cc(-c2ccccc2)cc(OC(C)=O)n1

| ion formed | atom | proton affinity (kJ/mol) |
| --- | --- | --- |
| COc1cc(-c2ccccc2)cc(OC(C)=O)[nH+]1 | N | 957.7 |
| C[OH+]c1cc(-c2ccccc2)cc(OC(C)=O)n1 | O | 792.5 |
| COc1cc(-c2ccccc2)cc([OH+]C(C)=O)n1 | O | 781.5 |

COc1cc(C(F)(F)F)cc(S(C)(=O)=O)n1

| ion formed | atom | proton affinity (kJ/mol) |
| --- | --- | --- |
| COc1cc(C(F)(F)F)cc(S(C)(=O)=O)[nH+]1 | N | 875.0 |
| COc1cc(C(F)(F)F)cc(S(C)(=O)=[OH+])n1 | O | 821.6 |
| C[OH+]c1cc(C(F)(F)F)cc(S(C)(=O)=O)n1 | O | 717.6 |

COc1cc(C(N)=O)nc(N(C)C)c1

| ion formed | atom | proton affinity (kJ/mol) |
| --- | --- | --- |
| COc1cc(C(N)=O)[nH+]c(N(C)C)c1 | N | 990.0 |
| COc1cc(C(N)=[OH+])nc(N(C)C)c1 | O | 941.6 |
| COc1cc(C(N)=O)nc([NH+](C)C)c1 | N | 926.4 |
| C[OH+]c1cc(C(N)=O)nc(N(C)C)c1 | O | 773.5 |

COc1cc(CN)nc(C(C)=O)c1

| ion formed | atom | proton affinity (kJ/mol) |
| --- | --- | --- |
| COc1cc(CN)[nH+]c(C(C)=O)c1 | N | 993.3 |
| COc1cc(C[NH3+])nc(C(C)=O)c1 | N | 950.7 |
| COc1cc(CN)nc(C(C)=[OH+])c1 | O | 904.9 |
| C[OH+]c1cc(CN)nc(C(C)=O)c1 | O | 760.6 |